## Deprotonation enthalpies of CC(=O)C(C)=C=O (computed, gas phase, 298.15 K, machine-learned potential, ±0.4 kcal/mol)

| ion formed | atom | deprotonation enthalpy (kcal/mol) |
| --- | --- | --- |
| [CH2-]C(=O)C(C)=C=O | C | 364.7 |